**Electron affinities of radicals (calculated, isolated molecules, 298.15 K, machine-learned potential, ±1.9 kJ/mol)**

radical	anion	electron affinity (kJ/mol)
[CH2]C(=O)OCOC(C)=N	[CH2-]C(=O)OCOC(C)=N	206
CC(=N)O[CH]S(C)=O	CC(=N)O[CH-]S(C)=O	183
[CH2]S(=O)COC(C)=N	[CH2-]S(=O)COC(C)=N	193